Proton affinities (calculated, gas phase, 298.15 K, ±0.02 eV)

CSc1cocc1N:

ion formed,atom,proton affinity (eV)
CSc1cocc1[NH3+],N,9.089
C[SH+]c1cocc1N,S,8.689

CSc1cocc1O:

ion formed,atom,proton affinity (eV)
C[SH+]c1cocc1O,S,8.727
CSc1cocc1[OH2+],O,7.590